Geometry (calculated, gas phase, Å, at the energy minimum)

23
C5H11NO4S2
C 1.977 1.208 1.000
O 0.175 2.835 0.079
H 2.577 0.356 0.692
C -1.996 -1.902 0.794
S -1.924 -0.179 1.162
S 1.026 1.775 -0.370
H 1.649 -1.455 -2.650
H -2.163 0.135 -1.163
H -2.847 -2.086 0.146
H 1.977 -1.881 -0.984
H -1.067 -2.203 0.320
H 1.294 0.953 1.805
O -0.814 0.040 2.048
H -2.128 -2.399 1.752
O -3.234 0.265 1.525
N 0.292 -0.737 -1.281
C -1.515 0.574 -0.408
C 1.661 -1.066 -1.635
H 2.617 2.047 1.270
H 2.365 -0.239 -1.579
O 1.895 1.977 -1.493
C -0.069 0.355 -0.759
H -1.748 1.628 -0.272

Structure: C/N=C(/CS(C)(=O)=O)S(C)(=O)=O

23
C5H11NO4S2
S 2.113 -0.115 0.759
H -3.326 1.786 -1.241
H 1.355 -1.502 -0.914
H -3.256 -0.004 -1.291
O -0.939 0.972 -2.549
H -3.043 0.856 0.265
H 1.117 2.000 1.065
C -0.699 -2.414 0.797
H 1.371 0.171 -1.475
C -2.884 0.892 -0.807
O 1.477 -0.655 1.924
C 1.067 -0.482 -0.658
N -1.191 -1.192 0.189
H -1.407 -3.207 0.570
H 2.778 1.852 1.730
O -0.662 2.202 -0.422
H 0.303 -2.706 0.481
H -0.679 -2.265 1.874
C -0.413 -0.394 -0.404
C 2.124 1.640 0.887
O 3.425 -0.551 0.387
H 2.533 2.059 -0.028
S -1.165 1.060 -1.136

Structure: C/N=C(\CS(C)(=O)=O)S(C)(=O)=O

22
C5H11NO3S2
O -0.943 1.724 2.819
H 1.074 -1.839 -2.108
O -1.790 -2.427 0.605
H -0.960 -0.811 1.864
H 1.710 2.038 2.151
C -0.063 -0.318 1.485
S -0.461 1.421 1.505
H 0.758 -0.477 2.181
C 1.089 2.229 1.280
H 1.553 1.852 0.374
O -1.281 1.696 0.358
N 1.347 -0.480 -0.471
H 1.475 -0.157 -2.514
H 0.857 3.289 1.199
H -2.721 -1.387 -1.935
C -1.881 -0.837 -1.517
C 0.278 -0.821 0.111
H 2.713 -1.209 -1.846
S -0.949 -2.035 -0.550
H -1.244 -0.455 -2.313
C 1.654 -0.966 -1.805
H -2.215 -0.029 -0.871

Structure: C/N=C(/CS(C)(=O)=O)[S@](C)=O